Dissociation curves, calculated (isolated molecules, molecules kept rigid in the shapes that they have in contact, zero with the same shapes far apart, machine-learned potential, ±0.4 kJ/mol)

C/C=C/C=O and Cl, O···Cl

| distance (Å) | interaction energy (kJ/mol) |
| --- | --- |
| 2.72 | -11.5 |
| 2.92 | -27.2 |
| 3.12 | -30.7 |
| 3.32 | -28.8 |
| 3.52 | -25.0 |
| 3.82 | -19.0 |
| 4.12 | -14.0 |
| 4.62 | -8.4 |
| 5.12 | -5.2 |
| 6.12 | -2.3 |
| 7.12 | -1.2 |
| 9.12 | -0.4 |

NC(=O)C=C=O and CC=O, H···O

| distance (Å) | interaction energy (kJ/mol) |
| --- | --- |
| 1.56 | -12.5 |
| 1.76 | -31.3 |
| 1.96 | -35.3 |
| 2.16 | -33.2 |
| 2.36 | -28.9 |
| 2.66 | -22.2 |
| 2.96 | -16.8 |
| 3.46 | -10.6 |
| 3.96 | -7.0 |
| 4.96 | -3.5 |
| 5.96 | -2.0 |
| 7.96 | -0.9 |

N/C=C/CBr and CC(N)=O, Br···N

| distance (Å) | interaction energy (kJ/mol) |
| --- | --- |
| 3.33 | -34.3 |
| 3.53 | -41.1 |
| 3.73 | -42.9 |
| 3.93 | -41.5 |
| 4.13 | -38.4 |
| 4.43 | -32.1 |
| 4.73 | -25.5 |
| 5.23 | -16.1 |
| 5.73 | -9.4 |
| 6.73 | -2.8 |
| 7.73 | -0.8 |
| 9.73 | -0.1 |

N=CC1CCC1 and O, N···H

| distance (Å) | interaction energy (kJ/mol) |
| --- | --- |
| 1.54 | -9.9 |
| 1.74 | -27.3 |
| 1.94 | -31.0 |
| 2.14 | -29.1 |
| 2.34 | -25.2 |
| 2.64 | -19.1 |
| 2.94 | -14.2 |
| 3.44 | -8.7 |
| 3.94 | -5.6 |
| 4.94 | -2.7 |
| 5.94 | -1.4 |
| 7.94 | -0.6 |